## Conformers of N#Cc1ccc(/C=C\CC2CCC2)cc1 (computed, isolated molecules, atoms numbered as in the SMILES, hydrogens last, machine-learned potential, ±0.1 kcal/mol)

conformer: shape | energy above the lowest (kcal/mol)
1: C5-C6-C7-C8 42°; C7-C8-C9-C10 -110°; C8-C9-C10-C11 -171° | 0.00
2: C5-C6-C7-C8 -133°; C7-C8-C9-C10 112°; C8-C9-C10-C11 -174° | 0.07
3: C5-C6-C7-C8 38°; C7-C8-C9-C10 137°; C8-C9-C10-C11 171° | 0.10
4: C5-C6-C7-C8 141°; C7-C8-C9-C10 -132°; C8-C9-C10-C11 171° | 0.47
5: C5-C6-C7-C8 133°; C7-C8-C9-C10 -114°; C8-C9-C10-C11 74° | 0.50